Reaction enthalpies from bond strengths, computed (isolated molecules, 298.15 K, bond dissociation enthalpies in kJ/mol, from a machine-learned potential, ±2 kJ/mol)

N#Cc1cncc(N)c1 + OO -> Nc1cncc(O)c1 + N#CO; broken C-C in N#Cc1cncc(N)c1 556.3, O-O in OO 209.5; formed C-O in Nc1cncc(O)c1 465.5, C-O in N#CO 491.9; ΔH 765.8 - 957.4 = -191.6 kJ/mol